Reaction thermochemistry (calculated, gas phase, 298.15 K, ±3 kJ/mol)

| reaction | ΔH (kJ/mol) | Gibbs energy of reaction (kJ/mol) |
| --- | --- | --- |
| Cc1nnsc1[N+](=O)[O-] + ClCl (chlorine) → O=[N+]([O-])c1snnc1CCl + Cl (hydrogen chloride) | -98 | -95 |
| Cc1nnsc1[N+](=O)[O-] + 3 [H][H] (hydrogen) → Cc1nnsc1N + 2 O (water) | -486 | -474 |